# Conformers, calculated (gas phase, atoms numbered as in the SMILES, hydrogens last, from a machine-learned potential, ±0.004 eV)

## O=C(O)/C(=C/O)C1CC1

conformer: shape | ΔE (eV)
1: O1-C2-O3-H10 1°; O1-C2-C4-C5 -175°; C4-C5-O6-H12 2°; C2-C4-C7-C8 128° | 0.000
2: O1-C2-O3-H10 0°; O1-C2-C4-C5 -6°; C4-C5-O6-H12 -2°; C2-C4-C7-C8 -131° | 0.022
3: O1-C2-O3-H10 0°; O1-C2-C4-C5 -180°; C4-C5-O6-H12 -179°; C2-C4-C7-C8 36° | 0.109
4: O1-C2-O3-H10 0°; O1-C2-C4-C5 -4°; C4-C5-O6-H12 -180°; C2-C4-C7-C8 -139° | 0.157
5: O1-C2-O3-H10 0°; O1-C2-C4-C5 -176°; C4-C5-O6-H12 -180°; C2-C4-C7-C8 66° | 0.162

## O=C(O)/C=C(\B(O)O)C1CC1

1: O1-C2-O3-H12 0°; O1-C2-C4-C5 3°; C4-C5-B6-O7 -7°; C5-B6-O7-H14 2°; C5-B6-O8-H15 -179°; hydrogen bond O7-H···O1 1.68 Å | 0.000
2: O1-C2-O3-H12 0°; O1-C2-C4-C5 2°; C4-C5-B6-O7 -90°; C5-B6-O7-H14 15°; C5-B6-O8-H15 179° | 0.075
3: O1-C2-O3-H12 1°; O1-C2-C4-C5 -179°; C4-C5-B6-O7 -86°; C5-B6-O7-H14 10°; C5-B6-O8-H15 177° | 0.159
4: O1-C2-O3-H12 -1°; O1-C2-C4-C5 178°; C4-C5-B6-O7 -100°; C5-B6-O7-H14 -175°; C5-B6-O8-H15 -11° | 0.238

## O=C(O)/C=C(\C(F)F)C1CC1

1: O1-C2-O3-H12 0°; O1-C2-C4-C5 -1°; C4-C5-C6-F7 -124°; C4-C5-C9-C10 -8° | 0.000
2: O1-C2-O3-H12 0°; O1-C2-C4-C5 -3°; C4-C5-C6-F7 122°; C4-C5-C9-C10 -12° | 0.000
3: O1-C2-O3-H12 0°; O1-C2-C4-C5 171°; C4-C5-C6-F7 -133°; C4-C5-C9-C10 -91° | 0.077
4: O1-C2-O3-H12 0°; O1-C2-C4-C5 -178°; C4-C5-C6-F7 125°; C4-C5-C9-C10 1° | 0.079
5: O1-C2-O3-H12 4°; O1-C2-C4-C5 -129°; C4-C5-C6-F7 29°; C4-C5-C9-C10 98° | 0.246

## O=C(O)/C=C(\C1CC1)C(F)(F)F

1: O1-C2-O3-H13 0°; O1-C2-C4-C5 17°; C4-C5-C6-C7 68°; C4-C5-C9-F10 12° | 0.000
2: O1-C2-O3-H13 1°; O1-C2-C4-C5 -133°; C4-C5-C6-C7 113°; C4-C5-C9-F10 131° | 0.037
3: O1-C2-O3-H13 176°; O1-C2-C4-C5 -144°; C4-C5-C6-C7 39°; C4-C5-C9-F10 9° | 0.177
4: O1-C2-O3-H13 -178°; O1-C2-C4-C5 43°; C4-C5-C6-C7 46°; C4-C5-C9-F10 10° | 0.219
5: O1-C2-O3-H13 -178°; O1-C2-C4-C5 37°; C4-C5-C6-C7 48°; C4-C5-C9-F10 129° | 0.220

## O=C(O)/C=C(/C1CC1)[C@@H]1CO1

1: O1-C2-O3-H12 0°; O1-C2-C4-C5 8°; C4-C5-C6-C7 84°; C4-C5-C9-C10 -131° | 0.000
2: O1-C2-O3-H12 1°; O1-C2-C4-C5 -171°; C4-C5-C6-C7 82°; C4-C5-C9-C10 -135° | 0.083
3: O1-C2-O3-H12 6°; O1-C2-C4-C5 -135°; C4-C5-C6-C7 94°; C4-C5-C9-C10 97° | 0.213
4: O1-C2-O3-H12 180°; O1-C2-C4-C5 -164°; C4-C5-C6-C7 -27°; C4-C5-C9-C10 55°; hydrogen bond O3-H···O11 1.66 Å | 0.218

## O=C(O)/C=C(/C1CC1)[N+](=O)[O-]

1: O1-C2-O3-H12 0°; O1-C2-C4-C5 3°; C4-C5-C6-C7 -25°; C4-C5-N9-O10 88° | 0.000
2: O1-C2-O3-H12 -1°; O1-C2-C4-C5 172°; C4-C5-C6-C7 27°; C4-C5-N9-O10 -85° | 0.017
3: O1-C2-O3-H12 -178°; O1-C2-C4-C5 151°; C4-C5-C6-C7 -33°; C4-C5-N9-O10 44°; hydrogen bond O3-H···O10 1.73 Å | 0.122